## Enthalpies of homolysis, calculated (gas phase, 298.15 K, ±2 kJ/mol)

### CNC(=O)NCN(C)C

bond,radicals formed,enthalpy of homolysis (kJ/mol)
C-N,[CH2]NC(=O)NC + C[N]C,316.7
C-N,C[N]CNC(=O)NC + methyl radical ([CH3]),331.6
C-N,CNC([NH])=O + [CH2]N(C)C,353.7
C-N,methyl radical ([CH3]) + CN(C)CNC([NH])=O,372.1
C-H,CNC(=O)N[CH]N(C)C + hydrogen atom ([H]),380.2
C-H,[CH2]NC(=O)NCN(C)C + hydrogen atom ([H]),383.4
C-H,[CH2]N(C)CNC(=O)NC + hydrogen atom ([H]),385.4
C-N,C[NH] + CN(C)CN[C]=O,388.6
C-N,CN[C]=O + CN(C)C[NH],393.6
N-H,C[N]C(=O)NCN(C)C + hydrogen atom ([H]),422.4
N-H,CNC(=O)[N]CN(C)C + hydrogen atom ([H]),429.2

### COCNC(=O)NCF

bond,radicals formed,enthalpy of homolysis (kJ/mol)
C-O,methoxy radical (C[O]) + [CH2]NC(=O)NCF,353.7
C-O,methyl radical ([CH3]) + [O]CNC(=O)NCF,357.4
C-N,[CH2]OC + [NH]C(=O)NCF,391.5
C-N,COCN[C]=O + [NH]CF,397.0
C-H,CO[CH]NC(=O)NCF + hydrogen atom ([H]),405.1
C-N,COC[NH] + O=[C]NCF,407.0
C-N,COCNC([NH])=O + [CH2]F,410.5
C-H,[CH2]OCNC(=O)NCF + hydrogen atom ([H]),410.9
C-H,COCNC(=O)N[CH]F + hydrogen atom ([H]),416.3
N-H,COCNC(=O)[N]CF + hydrogen atom ([H]),443.2
N-H,COC[N]C(=O)NCF + hydrogen atom ([H]),444.3
C-F,[CH2]NC(=O)NCOC + fluorine atom ([F]),462.7

### CSCNC(=O)NCF

bond,radicals formed,enthalpy of homolysis (kJ/mol)
C-S,C[S] + [CH2]NC(=O)NCF,287.1
C-S,methyl radical ([CH3]) + O=C(NCF)NC[S],314.2
C-N,[CH2]SC + [NH]C(=O)NCF,359.0
C-H,CS[CH]NC(=O)NCF + hydrogen atom ([H]),388.5
C-N,CSCN[C]=O + [NH]CF,394.8
C-H,[CH2]SCNC(=O)NCF + hydrogen atom ([H]),396.2
C-N,CSC[NH] + O=[C]NCF,402.4
C-N,CSCNC([NH])=O + [CH2]F,406.1
C-H,CSCNC(=O)N[CH]F + hydrogen atom ([H]),415.6
N-H,CSC[N]C(=O)NCF + hydrogen atom ([H]),429.4
N-H,CSCNC(=O)[N]CF + hydrogen atom ([H]),438.7
C-F,[CH2]NC(=O)NCSC + fluorine atom ([F]),462.7

### CSCNC(=O)NCO

bond,radicals formed,enthalpy of homolysis (kJ/mol)
C-S,C[S] + [CH2]NC(=O)NCO,284.9
C-S,methyl radical ([CH3]) + O=C(NCO)NC[S],314.1
C-N,[CH2]SC + [NH]C(=O)NCO,358.4
C-H,CS[CH]NC(=O)NCO + hydrogen atom ([H]),387.3
C-N,CSCNC([NH])=O + [CH2]O,394.8
C-O,[CH2]NC(=O)NCSC + hydroxyl radical ([OH]),395.1
C-H,[CH2]SCNC(=O)NCO + hydrogen atom ([H]),395.3
C-H,CSCNC(=O)N[CH]O + hydrogen atom ([H]),400.2
C-N,CSCN[C]=O + [NH]CO,404.5
C-N,CSC[NH] + O=[C]NCO,405.7
N-H,CSC[N]C(=O)NCO + hydrogen atom ([H]),430.9
N-H,CSCNC(=O)[N]CO + hydrogen atom ([H]),437.4
O-H,CSCNC(=O)NC[O] + hydrogen atom ([H]),452.4

### CSCNC(=O)NCS

bond,radicals formed,enthalpy of homolysis (kJ/mol)
C-S,C[S] + [CH2]NC(=O)NCS,284.7
C-S,[CH2]NC(=O)NCSC + sulfanyl radical ([SH]),292.9
C-S,methyl radical ([CH3]) + O=C(NC[S])NCS,313.5
C-N,[CH2]SC + [NH]C(=O)NCS,355.9
C-N,CSCNC([NH])=O + [CH2]S,360.7
S-H,CSCNC(=O)NC[S] + hydrogen atom ([H]),370.0
C-H,CS[CH]NC(=O)NCS + hydrogen atom ([H]),382.5
C-H,CSCNC(=O)N[CH]S + hydrogen atom ([H]),388.0
C-H,[CH2]SCNC(=O)NCS + hydrogen atom ([H]),396.3
C-N,CSCN[C]=O + [NH]CS,397.4
C-N,CSC[NH] + O=[C]NCS,402.7
N-H,CSCNC(=O)[N]CS + hydrogen atom ([H]),425.3
N-H,CSC[N]C(=O)NCS + hydrogen atom ([H]),426.1

### N#CCNC(=O)NCF

bond,radicals formed,enthalpy of homolysis (kJ/mol)
C-N,[CH2]C#N + [NH]C(=O)NCF,340.5
C-H,N#C[CH]NC(=O)NCF + hydrogen atom ([H]),357.3
C-N,N#CCN[C]=O + [NH]CF,399.1
C-N,N#CC[NH] + O=[C]NCF,399.5
C-N,N#CCNC([NH])=O + [CH2]F,408.9
C-H,N#CCNC(=O)N[CH]F + hydrogen atom ([H]),415.5
N-H,N#CC[N]C(=O)NCF + hydrogen atom ([H]),435.6
N-H,N#CCNC(=O)[N]CF + hydrogen atom ([H]),442.4
C-F,[CH2]NC(=O)NCC#N + fluorine atom ([F]),461.4
C-C,[C]#N + [CH2]NC(=O)NCF,463.8

### NCCNC(=O)NCF

bond,radicals formed,enthalpy of homolysis (kJ/mol)
C-C,[CH2]N + [CH2]NC(=O)NCF,330.1
C-N,amino radical ([NH2]) + [CH2]CNC(=O)NCF,368.9
C-H,NC[CH]NC(=O)NCF + hydrogen atom ([H]),388.2
C-H,N[CH]CNC(=O)NCF + hydrogen atom ([H]),392.4
C-N,NCCN[C]=O + [NH]CF,393.3
C-N,[CH2]CN + [NH]C(=O)NCF,396.0
C-N,[NH]CCN + O=[C]NCF,404.0
C-N,[NH]C(=O)NCCN + [CH2]F,405.1
C-H,NCCNC(=O)N[CH]F + hydrogen atom ([H]),416.1
N-H,[NH]CCNC(=O)NCF + hydrogen atom ([H]),416.9
N-H,NCCNC(=O)[N]CF + hydrogen atom ([H]),436.5
N-H,NCC[N]C(=O)NCF + hydrogen atom ([H]),438.3
C-F,[CH2]NC(=O)NCCN + fluorine atom ([F]),463.3

### NCCNC(=O)NCN

bond,radicals formed,enthalpy of homolysis (kJ/mol)
C-C,[CH2]N + [CH2]NC(=O)NCN,322.0
C-N,[CH2]NC(=O)NCCN + amino radical ([NH2]),343.9
C-N,[NH]C(=O)NCCN + [CH2]N,360.0
C-N,amino radical ([NH2]) + [CH2]CNC(=O)NCN,364.5
C-N,[CH2]CN + [NH]C(=O)NCN,383.1
C-H,N[CH]NC(=O)NCCN + hydrogen atom ([H]),385.2
C-H,N[CH]CNC(=O)NCN + hydrogen atom ([H]),388.1
C-N,NCCN[C]=O + [NH]CN,389.3
C-N,[NH]CCN + NCN[C]=O,391.6
C-H,NC[CH]NC(=O)NCN + hydrogen atom ([H]),391.8
N-H,[NH]CCNC(=O)NCN + hydrogen atom ([H]),412.6
N-H,[NH]CNC(=O)NCCN + hydrogen atom ([H]),423.3
N-H,NCC[N]C(=O)NCN + hydrogen atom ([H]),431.2
N-H,NCCNC(=O)[N]CN + hydrogen atom ([H]),431.9